Relaxed molecules, computed positions (nm). Atoms in the order of the SMILES, hydrogens last

atom	x (nm)	y (nm)	z (nm)
C1	-0.0764	0.5512	0.1017
P2	0.0090	0.4446	-0.0216
C3	0.1763	0.5204	-0.0105
C4	0.0374	0.2986	0.0815
C5	0.0072	0.1742	0.0402
C6	0.0299	0.0551	0.1192
C7	0.0014	-0.0694	0.0756
C8	0.0225	-0.1873	0.1567
C9	0.0068	-0.3158	0.1187
C10	-0.0265	-0.3659	-0.0153
C11	-0.1106	-0.4771	-0.0273
C12	-0.1445	-0.5278	-0.1521
C13	-0.0934	-0.4692	-0.2674
C14	-0.0076	-0.3604	-0.2569
C15	0.0260	-0.3094	-0.1320
H16	-0.0227	0.5544	0.1967
H17	-0.0842	0.6524	0.0622
H18	-0.1771	0.5136	0.1190
H19	0.2116	0.5258	0.0927
H20	0.1729	0.6211	-0.0518
H21	0.2468	0.4618	-0.0691
H22	0.0812	0.3119	0.1804
H23	-0.0365	0.1604	-0.0582
H24	0.0729	0.0683	0.2180
H25	-0.0415	-0.0816	-0.0231
H26	0.0505	-0.1690	0.2597
H27	0.0176	-0.3917	0.1952
H28	-0.1502	-0.5231	0.0623
H29	-0.2103	-0.6133	-0.1592
H30	-0.1192	-0.5089	-0.3646
H31	0.0346	-0.3159	-0.3460
H32	0.0960	-0.2274	-0.1247

Bonds of each atom but hydrogen, with their lengths:
C1: P2 0.1840, H16 0.1092, H17 0.1089, H18 0.1089
P2: C1 0.1840, C3 0.1840, C4 0.1810
C3: P2 0.1840, H19 0.1092, H20 0.1089, H21 0.1088
C4: P2 0.1810, C5 0.1345, H22 0.1090
C5: C4 0.1345, C6 0.1447, H23 0.1085
C6: C5 0.1447, C7 0.1350, H24 0.1086
C7: C6 0.1350, C8 0.1446, H25 0.1083
C8: C7 0.1446, C9 0.1349, H26 0.1083
C9: C8 0.1349, C10 0.1469, H27 0.1083
C10: C9 0.1469, C11 0.1399, C15 0.1399
C11: C10 0.1399, C12 0.1389, H28 0.1082
C12: C11 0.1389, C13 0.1391, H29 0.1081
C13: C12 0.1391, C14 0.1390, H30 0.1081
C14: C13 0.1390, C15 0.1390, H31 0.1082
C15: C10 0.1399, C14 0.1390, H32 0.1081

Double bonds: C4=C5, C6=C7, C8=C9
Aromatic bonds: C10:C11, C10:C15, C11:C12, C12:C13, C13:C14, C14:C15

SMILES: CP(C)/C=C/C=C/C=C\c1ccccc1


atom	x (nm)	y (nm)	z (nm)
F1	0.1111	-0.2099	-0.1665
C2	-0.0065	-0.1819	-0.1037
F3	-0.1055	-0.2188	-0.1896
C4	-0.0156	-0.0368	-0.0739
C5	-0.0292	0.0086	0.0505
C6	-0.0360	0.1532	0.0853
S7	0.1027	0.2033	0.1917
H8	-0.0134	-0.2446	-0.0149
H9	-0.0105	0.0299	-0.1592
H10	-0.0326	-0.0613	0.1333
H11	-0.0390	0.2153	-0.0040
H12	-0.1247	0.1748	0.1448
H13	0.1993	0.1681	0.1062

Bonds of each atom but hydrogen, with their lengths:
F1: C2 0.1362
C2: F1 0.1362, F3 0.1362, C4 0.1484, H8 0.1089
F3: C2 0.1362
C4: C2 0.1484, C5 0.1331, H9 0.1084
C5: C4 0.1331, C6 0.1489, H10 0.1084
C6: C5 0.1489, S7 0.1818, H11 0.1088, H12 0.1090
S7: C6 0.1818, H13 0.1337

Double bond: C4=C5

SMILES: FC(F)/C=C/CS


atom	x (nm)	y (nm)	z (nm)
C1	0.2610	-0.2347	0.0757
S2	0.2873	-0.0577	0.0869
O3	0.2639	-0.0203	0.2287
C4	0.1368	-0.0105	-0.0050
O5	0.0208	-0.0631	0.0527
C6	-0.0401	0.0248	0.1463
O7	-0.1020	0.1329	0.0847
C8	-0.2174	0.0993	0.0088
C9	-0.1844	0.0553	-0.1313
C10	-0.1605	0.1556	-0.2346
O11	-0.2850	0.0854	-0.2282
H12	0.2695	-0.2658	-0.0284
H13	0.1626	-0.2576	0.1160
H14	0.3389	-0.2813	0.1353
H15	0.1355	0.0986	-0.0071
H16	0.1477	-0.0490	-0.1065
H17	-0.1123	-0.0376	0.1992
H18	0.0346	0.0654	0.2140
H19	-0.2780	0.1896	0.0026
H20	-0.2748	0.0220	0.0607
H21	-0.1396	-0.0427	-0.1425
H22	-0.0988	0.1308	-0.3200
H23	-0.1659	0.2604	-0.2080

Bonds of each atom but hydrogen, with their lengths:
C1: S2 0.1793, H12 0.1090, H13 0.1088, H14 0.1086
S2: C1 0.1793, O3 0.1485, C4 0.1825
O3: S2 0.1485
C4: S2 0.1825, O5 0.1398, H15 0.1091, H16 0.1091
O5: C4 0.1398, C6 0.1421
C6: O5 0.1421, O7 0.1390, H17 0.1091, H18 0.1087
O7: C6 0.1390, C8 0.1422
C8: O7 0.1422, C9 0.1505, H19 0.1089, H20 0.1094
C9: C8 0.1505, C10 0.1460, O11 0.1429, H21 0.1083
C10: C9 0.1460, O11 0.1431, H22 0.1082, H23 0.1083
O11: C9 0.1429, C10 0.1431

Double bond: S2=O3

SMILES: C[S@](=O)COCOC[C@@H]1CO1


atom	x (nm)	y (nm)	z (nm)
C1	0.1086	0.1130	0.2506
C2	0.0514	-0.0043	0.1755
O3	0.1082	-0.1113	0.1709
C4	-0.0811	0.0187	0.1060
C5	-0.1216	-0.0946	0.0133
C6	-0.0341	-0.1043	-0.1094
O7	-0.0503	0.0195	-0.1823
C8	0.0323	0.0356	-0.2858
F9	0.1611	0.0379	-0.2494
F10	0.0041	0.1509	-0.3443
F11	0.0204	-0.0616	-0.3772
H12	0.1416	0.1881	0.1787
H13	0.0328	0.1595	0.3133
H14	0.1932	0.0811	0.3107
H15	-0.1560	0.0325	0.1846
H16	-0.0767	0.1136	0.0523
H17	-0.1146	-0.1897	0.0662
H18	-0.2252	-0.0813	-0.0181
H19	0.0706	-0.1165	-0.0821
H20	-0.0649	-0.1867	-0.1735

Bonds of each atom but hydrogen, with their lengths:
C1: C2 0.1506, H12 0.1091, H13 0.1088, H14 0.1086
C2: C1 0.1506, O3 0.1212, C4 0.1514
O3: C2 0.1212
C4: C2 0.1514, C5 0.1519, H15 0.1094, H16 0.1091
C5: C4 0.1519, C6 0.1510, H17 0.1090, H18 0.1091
C6: C5 0.1510, O7 0.1446, H19 0.1089, H20 0.1088
O7: C6 0.1446, C8 0.1334
C8: O7 0.1334, F9 0.1339, F10 0.1323, F11 0.1340
F9: C8 0.1339
F10: C8 0.1323
F11: C8 0.1340

Double bond: C2=O3

SMILES: CC(=O)CCCOC(F)(F)F